Bonds broken and formed, calculated (isolated molecules, 298.15 K, bond dissociation enthalpies in kJ/mol, ±1.8 kJ/mol)

CC=CCl + ammonia, N → CC(N)=CCl + hydrogen, [H][H]
Broken: C-H in CC=CCl 452.9, N-H in ammonia, N 448.6
Formed: C-N in CC(N)=CCl 430.0, H-H in hydrogen, [H][H] 435.4
ΔH = 901.5 - 865.4 = 36.1 kJ/mol

CC=CNC(C)=O + hydrogen peroxide, OO → methanol, CO + CC=CNC(=O)O
Broken: C-C in CC=CNC(C)=O 371.7, O-O in hydrogen peroxide, OO 209.5
Formed: C-O in methanol, CO 384.1, C-O in CC=CNC(=O)O 459.8
ΔH = 581.2 - 843.9 = -262.7 kJ/mol